# Vibrations, calculated (isolated molecules, harmonic)

## O=C(O)[C@@H](O)O[C@@]12CCC[C@@H](S)S[C@]1(/C=N\O)OCC2, C11H17NO6S2

Vibrational wavenumbers, cm⁻¹: 41, 48, 71, 88, 109, 111, 128, 143, 153, 171, 174, 196, 207, 225, 242, 244, 265, 286, 338, 344, 371, 381, 389, 401, 446, 452, 476, 493, 510, 544, 565, 584, 643, 658, 665, 702, 747, 757, 772, 784, 800, 847, 862, 885, 906, 924, 930, 945, 966, 986, 998, 1035, 1042, 1053, 1084, 1100, 1106, 1126, 1137, 1153, 1153, 1195, 1203, 1228, 1248, 1270, 1272, 1295, 1300, 1303, 1330, 1338, 1343, 1363, 1379, 1384, 1390, 1391, 1399, 1407, 1476, 1485, 1492, 1495, 1500, 1545, 1704, 1835, 2692, 3012, 3023, 3045, 3049, 3053, 3074, 3093, 3098, 3099, 3100, 3108, 3149, 3159, 3549, 3696, 3806
Zero-point energy: 182.0 kcal/mol
Entropy at 298.15 K (vibrations below 60 cm^-1 counted as 60): 599.9 J/(mol K)
Rotational constants (GHz): 0.513, 0.204, 0.184

## O=C(O)[C@@H](OC(F)(F)F)Sc1ncno1, C5H3F3N2O4S

Vibrational wavenumbers, cm⁻¹: 23, 36, 59, 71, 95, 146, 162, 183, 223, 263, 274, 355, 401, 456, 504, 515, 619, 630, 632, 659, 699, 709, 714, 757, 849, 888, 905, 918, 922, 974, 1012, 1094, 1180, 1217, 1228, 1246, 1264, 1292, 1309, 1320, 1362, 1448, 1490, 1582, 1841, 3103, 3278, 3438
Zero-point energy: 63.4 kcal/mol
Entropy at 298.15 K (vibrations below 60 cm^-1 counted as 60): 488.1 J/(mol K)
Rotational constants (GHz): 0.844, 0.375, 0.338

## O=C(O)[C@@H](OCC(F)F)Sc1ncnc(C(F)(F)F)n1, C8H6F5N3O3S

Vibrational wavenumbers, cm⁻¹: 16, 27, 33, 36, 52, 58, 78, 123, 130, 148, 152, 167, 203, 270, 296, 308, 311, 330, 346, 398, 434, 452, 467, 481, 503, 539, 573, 596, 602, 625, 711, 714, 741, 767, 844, 853, 876, 923, 940, 1004, 1014, 1030, 1125, 1140, 1156, 1160, 1166, 1177, 1182, 1213, 1245, 1248, 1262, 1274, 1319, 1329, 1366, 1390, 1405, 1410, 1473, 1474, 1506, 1577, 1605, 1825, 3054, 3055, 3107, 3122, 3204, 3765
Zero-point energy: 100.8 kcal/mol
Entropy at 298.15 K (vibrations below 60 cm^-1 counted as 60): 594.2 J/(mol K)
Rotational constants (GHz): 0.404, 0.246, 0.182

## O=C(O)[C@@H](Sc1nncs1)[C@@H]1CC[C@@H]2NCNC[C@@]2(/C=N/O)N1, C12H18N6O3S2

Vibrational wavenumbers, cm⁻¹: 22, 35, 45, 50, 74, 88, 120, 129, 135, 138, 159, 173, 181, 221, 236, 242, 251, 291, 308, 329, 353, 363, 389, 397, 424, 438, 467, 486, 499, 525, 531, 558, 588, 615, 619, 654, 673, 698, 722, 740, 764, 778, 804, 806, 820, 850, 871, 885, 911, 914, 929, 942, 965, 969, 972, 1017, 1032, 1043, 1049, 1076, 1086, 1109, 1113, 1137, 1150, 1165, 1174, 1193, 1201, 1204, 1240, 1248, 1254, 1267, 1276, 1300, 1329, 1336, 1345, 1356, 1361, 1370, 1380, 1390, 1399, 1404, 1411, 1435, 1453, 1468, 1484, 1488, 1493, 1494, 1503, 1506, 1523, 1686, 1819, 2986, 3002, 3005, 3040, 3040, 3057, 3067, 3079, 3104, 3113, 3120, 3128, 3248, 3386, 3515, 3515, 3518, 3841
Zero-point energy: 204.0 kcal/mol
Entropy at 298.15 K (vibrations below 60 cm^-1 counted as 60): 633.0 J/(mol K)
Rotational constants (GHz): 0.387, 0.131, 0.114

## O=C(O)[C@@H](Sc1nncs1)[C@@H]1CC[C@@H]2NCNC[C@]2(/C=N\O)N1, C12H18N6O3S2

Vibrational wavenumbers, cm⁻¹: 18, 26, 35, 47, 50, 70, 77, 106, 145, 154, 171, 183, 196, 215, 237, 240, 260, 306, 314, 346, 372, 394, 413, 426, 427, 455, 462, 479, 521, 531, 545, 571, 591, 595, 612, 647, 659, 664, 734, 758, 775, 789, 801, 808, 813, 816, 862, 879, 891, 902, 904, 915, 925, 937, 959, 982, 1012, 1027, 1030, 1062, 1089, 1089, 1107, 1125, 1136, 1151, 1176, 1179, 1194, 1200, 1226, 1239, 1248, 1274, 1287, 1301, 1322, 1333, 1344, 1356, 1366, 1376, 1384, 1386, 1389, 1400, 1408, 1415, 1418, 1459, 1462, 1482, 1482, 1494, 1496, 1511, 1526, 1706, 1818, 2967, 3026, 3027, 3042, 3054, 3060, 3072, 3103, 3108, 3117, 3121, 3164, 3245, 3502, 3507, 3520, 3761, 3839
Zero-point energy: 204.0 kcal/mol
Entropy at 298.15 K (vibrations below 60 cm^-1 counted as 60): 636.2 J/(mol K)
Rotational constants (GHz): 0.457, 0.124, 0.114

## O=C(O)[C@@]1(Br)C[C@@H]([N+](=O)[O-])NO1, C4H5BrN2O5

Vibrational wavenumbers, cm⁻¹: 35, 48, 58, 112, 142, 184, 214, 314, 348, 355, 415, 485, 488, 553, 588, 628, 660, 705, 787, 806, 859, 865, 888, 988, 1015, 1036, 1095, 1134, 1172, 1194, 1247, 1318, 1324, 1341, 1396, 1422, 1460, 1498, 1623, 1822, 3121, 3141, 3181, 3489, 3771
Zero-point energy: 70.5 kcal/mol
Entropy at 298.15 K (vibrations below 60 cm^-1 counted as 60): 448.6 J/(mol K)
Rotational constants (GHz): 1.170, 0.476, 0.413